# Tautomeric equilibria, computed (isolated molecules, 298.15 K, ±1.5 kJ/mol)

| tautomer A | tautomer B | ΔH (A to B) (kJ/mol) | ΔG (A to B) (kJ/mol) | B at equilibrium (%) |
| --- | --- | --- | --- | --- |
| O=C(O)c1cnn[nH]1 | O=C(O)c1c[nH]nn1 | 0.3 | 1.0 | 40 |
| O=C(O)c1cnn[nH]1 | O=C(O)C1C=NN=N1 | 122.8 | 120.8 | <1 |
| O=C(O)c1cnn[nH]1 | O=C(O)c1cn[nH]n1 | -7.8 | -8.1 | 96 |
| O=C(O)c1cnn[nH]1 | OC(O)=C1C=NN=N1 | 119.1 | 119.8 | <1 |
| O=C(O)c1ncn[nH]1 | O=C(O)C1N=CN=N1 | 141.3 | 138.8 | <1 |
| O=C(O)c1ncn[nH]1 | O=C(O)c1nnc[nH]1 | 18.9 | 18.7 | <1 |
| O=C(O)c1ncn[nH]1 | OC(O)=C1N=CN=N1 | 115.9 | 116.2 | <1 |
| O=C(O)c1ncn[nH]1 | O=C(O)c1nc[nH]n1 | 12.8 | 12.7 | <1 |
| O=C(O)c1nn[nH]n1 | O=C(O)c1nnn[nH]1 | -5.2 | -5.4 | 90 |
| O=C(O)c1nn[nH]n1 | OC(O)=C1N=NN=N1 | 98.9 | 100.7 | <1 |
| O=C(O)c1nnc(O)s1 | O=C1N=NC(C(=O)O)S1 | 56.2 | 53.0 | <1 |
| O=C(O)c1nnc(O)s1 | O=C1N=NC(=C(O)O)S1 | 78.4 | 78.2 | <1 |
| O=C(O)c1nnc(O)s1 | O=C(O)c1n[nH]c(=O)s1 | -42.3 | -43.2 | >99 |